**Conformers, computed (isolated molecules, atoms numbered as in the SMILES, hydrogens last, ±0.4 kJ/mol)**

O=S(=O)(CCO)NCCO

conformer: shape | ΔE (kJ/mol)
- 1: O1-S2-C4-C5 156°; S2-C4-C5-O6 74°; C4-C5-O6-H15 -90°; O1-S2-N7-C8 172°; S2-N7-C8-C9 70°; hydrogen bond O6-H···O10 1.88 Å; hydrogen bond O10-H···O3 1.87 Å | 0.00
- 2: O1-S2-C4-C5 174°; S2-C4-C5-O6 -72°; C4-C5-O6-H15 57°; O1-S2-N7-C8 18°; S2-N7-C8-C9 -85°; hydrogen bond O6-H···O3 2.06 Å | 0.52
- 3: O1-S2-C4-C5 -174°; S2-C4-C5-O6 77°; C4-C5-O6-H15 -57°; O1-S2-N7-C8 22°; S2-N7-C8-C9 -85° | 3.55
- 4: O1-S2-C4-C5 42°; S2-C4-C5-O6 66°; C4-C5-O6-H15 -178°; O1-S2-N7-C8 179°; S2-N7-C8-C9 -154° | 6.11
- 5: O1-S2-C4-C5 -174°; S2-C4-C5-O6 76°; C4-C5-O6-H15 -59°; O1-S2-N7-C8 26°; S2-N7-C8-C9 -172° | 6.28

COCOP(OC)OC

- 1: C1-O2-C3-O4 -64°; O2-C3-O4-P5 -70°; C3-O4-P5-O6 -154°; O4-P5-O6-C7 -47°; O4-P5-O8-C9 -176° | 0.00
- 2: C1-O2-C3-O4 -67°; O2-C3-O4-P5 -90°; C3-O4-P5-O6 -144°; O4-P5-O6-C7 -53°; O4-P5-O8-C9 -84° | 0.23
- 3: C1-O2-C3-O4 -69°; O2-C3-O4-P5 -91°; C3-O4-P5-O6 -139°; O4-P5-O6-C7 -53°; O4-P5-O8-C9 -80° | 0.40
- 4: C1-O2-C3-O4 65°; O2-C3-O4-P5 59°; C3-O4-P5-O6 166°; O4-P5-O6-C7 -46°; O4-P5-O8-C9 -169° | 3.03
- 5: C1-O2-C3-O4 -69°; O2-C3-O4-P5 123°; C3-O4-P5-O6 -171°; O4-P5-O6-C7 -45°; O4-P5-O8-C9 -175° | 4.66

[SiH3]/C=C/C=C/C=C\C1CC1

- 1: C2-C3-C4-C5 180°; C4-C5-C6-C7 179°; C6-C7-C8-C9 -54° | 0.00
- 2: C2-C3-C4-C5 -179°; C4-C5-C6-C7 -178°; C6-C7-C8-C9 -60° | 0.09
- 3: C2-C3-C4-C5 180°; C4-C5-C6-C7 179°; C6-C7-C8-C9 146° | 0.54
- 4: C2-C3-C4-C5 180°; C4-C5-C6-C7 -180°; C6-C7-C8-C9 36° | 5.10
- 5: C2-C3-C4-C5 -22°; C4-C5-C6-C7 178°; C6-C7-C8-C9 143° | 13.28